Bond strengths, calculated (gas phase, 298.15 K, from a machine-learned potential, ±0.5 kcal/mol)

**C=Cc1nc(C=O)c[nH]1**

bond: radicals formed; bond dissociation enthalpy (kcal/mol)
C-C: vinyl radical ([CH]=C) + O=Cc1c[nH][c]n1; 122.9
C-C: C=Cc1n[c]c[nH]1 + formyl radical ([CH]=O); 105.2
C-H: [CH]=Cc1nc(C=O)c[nH]1 + hydrogen atom ([H]); 110.7
C-H: C=[C]c1nc(C=O)c[nH]1 + hydrogen atom ([H]); 107.1
C-H: C=Cc1nc([C]=O)c[nH]1 + hydrogen atom ([H]); 92.3
C-H: C=Cc1nc(C=O)[c][nH]1 + hydrogen atom ([H]); 121.4
N-H: C=CC1=NC(C=O)=C[N]1 + hydrogen atom ([H]); 91.3

**C=Cc1nc(CN)c[nH]1**

C-C: vinyl radical ([CH]=C) + NCc1c[nH][c]n1; 122.3
C-C: C=Cc1n[c]c[nH]1 + [CH2]N; 102.1
C-N: [CH2]c1c[nH]c(C=C)n1 + amino radical ([NH2]); 74.9
C-H: [CH]=Cc1nc(CN)c[nH]1 + hydrogen atom ([H]); 110.7
C-H: C=[C]c1nc(CN)c[nH]1 + hydrogen atom ([H]); 106.6
C-H: C=Cc1nc([CH]N)c[nH]1 + hydrogen atom ([H]); 81.8
N-H: C=Cc1nc(C[NH])c[nH]1 + hydrogen atom ([H]); 100.2
C-H: C=Cc1nc(CN)[c][nH]1 + hydrogen atom ([H]); 120.1
N-H: C=CC1=NC(CN)=C[N]1 + hydrogen atom ([H]); 87.7

**C=Cc1nc(CO)c[nH]1**

C-C: vinyl radical ([CH]=C) + OCc1c[nH][c]n1; 122.6
C-C: C=Cc1n[c]c[nH]1 + [CH2]O; 106.2
C-O: [CH2]c1c[nH]c(C=C)n1 + hydroxyl radical ([OH]); 83.4
C-H: [CH]=Cc1nc(CO)c[nH]1 + hydrogen atom ([H]); 110.7
C-H: C=[C]c1nc(CO)c[nH]1 + hydrogen atom ([H]); 106.6
C-H: C=Cc1nc([CH]O)c[nH]1 + hydrogen atom ([H]); 83.2
O-H: C=Cc1nc(C[O])c[nH]1 + hydrogen atom ([H]); 105.5
C-H: C=Cc1nc(CO)[c][nH]1 + hydrogen atom ([H]); 120.5
N-H: C=CC1=NC(CO)=C[N]1 + hydrogen atom ([H]); 87.3